Electron affinities of radicals, computed (gas phase, 298.15 K, machine-learned potential, ±0.02 eV):

radical: anion; electron affinity (eV)
[CH2]S(=O)(=O)c1cc(SC)co1: [CH2-]S(=O)(=O)c1cc(SC)co1; 2.599
CSc1oc(C(C)C)cc1C[NH]: CSc1oc(C(C)C)cc1C[NH-]; 0.995
CSc1oc(C(C)C)cc1[N]C(C)=O: CSc1oc(C(C)C)cc1[N-]C(C)=O; 2.425
[CH2]C(=O)Nc1cc(C(C)C)oc1SC: [CH2-]C(=O)Nc1cc(C(C)C)oc1SC; 1.928